Computed acidities (isolated molecules, 298.15 K, ±0.02 eV)

CS(=O)(=O)C(N)C(=O)NC[N+](=O)[O-]

ion formed: atom, deprotonation enthalpy (eV)
CS(=O)(=O)C(N)C(=O)[N-]C[N+](=O)[O-]: N, 14.358
CS(=O)(=O)[C-](N)C(=O)NC[N+](=O)[O-]: C, 14.622
CS(=O)(=O)C(N)C(=O)N[CH-][N+](=O)[O-]: C, 14.731
[CH2-]S(=O)(=O)C(N)C(=O)NC[N+](=O)[O-]: C, 15.391

C=CC(N)C(=O)OCC(C)=O

C=C[C-](N)C(=O)OCC(C)=O: C, 14.999
C=CC(N)C(=O)O[CH-]C(C)=O: C, 15.482
C=CC(N)C(=O)OCC([CH2-])=O: C, 15.556
C=CC([NH-])C(=O)OCC(C)=O: N, 16.306

COC(=O)C(O)C(=O)CCCl

COC(=O)[C-](O)C(=O)CCCl: C, 14.459
COC(=O)C([O-])C(=O)CCCl: O, 15.330

CC1NCCC1C=NO

CC1NCCC1C=N[O-]: O, 15.640
CC1[N-]CCC1C=NO: N, 16.579

O=C(C=CC[N+](=O)[O-])CO

O=C(C=C[CH-][N+](=O)[O-])CO: C, 13.865
O=C(C=CC[N+](=O)[O-])[CH-]O: C, 14.811
O=C(C=CC[N+](=O)[O-])C[O-]: O, 15.532

CC(COC(=O)c1nnns1)NC(=O)c1nccs1

CC(COC(=O)c1nnns1)[N-]C(=O)c1nccs1: N, 14.617

O=C(O)C(=NO)c1cc(OC(=O)c2cc[nH]c2)sn1

O=C(O)C(=NO)c1cc(OC(=O)c2cc[n-]c2)sn1: N, 14.304
O=C([O-])C(=NO)c1cc(OC(=O)c2cc[nH]c2)sn1: O, 14.521

O=C(Nc1cocn1)Nc1cnnc2ccccc12

O=C([N-]c1cnnc2ccccc12)Nc1cocn1: N, 14.069
O=C([N-]c1cocn1)Nc1cnnc2ccccc12: N, 14.291